Enthalpies of isomers of C12H14FN, computed (gas phase, 298.15 K, ±1 kJ/mol):

| isomer | relative enthalpy (kJ/mol) |
| --- | --- |
| C=C[C@H](N/C=C/CF)c1ccccc1 | 0 |
| C=C[C@H](N/C=C\CF)c1ccccc1 | 4 |